Calculated conformers (isolated molecules, atoms numbered as in the SMILES, hydrogens last, ±0.1 kcal/mol)

C=CCC(S)(OC)OC:

conformer: shape | relative energy (kcal/mol)
- 1: C1-C2-C3-C4 120°; C2-C3-C4-S5 -65°; C3-C4-S5-H15 52°; C3-C4-O6-C7 -59°; C3-C4-O8-C9 178° | 0.00
- 2: C1-C2-C3-C4 -129°; C2-C3-C4-S5 -65°; C3-C4-S5-H15 -61°; C3-C4-O6-C7 57°; C3-C4-O8-C9 -177° | 0.12
- 3: C1-C2-C3-C4 129°; C2-C3-C4-S5 70°; C3-C4-S5-H15 -143°; C3-C4-O6-C7 -59°; C3-C4-O8-C9 -179° | 0.50
- 4: C1-C2-C3-C4 -119°; C2-C3-C4-S5 67°; C3-C4-S5-H15 -67°; C3-C4-O6-C7 -58°; C3-C4-O8-C9 179° | 1.05
- 5: C1-C2-C3-C4 103°; C2-C3-C4-S5 56°; C3-C4-S5-H15 -67°; C3-C4-O6-C7 58°; C3-C4-O8-C9 -177° | 1.26

C=CCCC(Br)(OC)OC:

- 1: C1-C2-C3-C4 -119°; C2-C3-C4-C5 178°; C3-C4-C5-Br6 -178°; C4-C5-O7-C8 -51°; C4-C5-O9-C10 -174° | 0.00
- 2: C1-C2-C3-C4 116°; C2-C3-C4-C5 177°; C3-C4-C5-Br6 -179°; C4-C5-O7-C8 -52°; C4-C5-O9-C10 -174° | 0.19
- 3: C1-C2-C3-C4 -110°; C2-C3-C4-C5 -69°; C3-C4-C5-Br6 -174°; C4-C5-O7-C8 54°; C4-C5-O9-C10 176° | 0.76
- 4: C1-C2-C3-C4 -121°; C2-C3-C4-C5 81°; C3-C4-C5-Br6 179°; C4-C5-O7-C8 -57°; C4-C5-O9-C10 -175° | 1.36
- 5: C1-C2-C3-C4 118°; C2-C3-C4-C5 83°; C3-C4-C5-Br6 70°; C4-C5-O7-C8 -50°; C4-C5-O9-C10 -173° | 1.54

C=CCCC(C#N)(OC)OC:

- 1: C1-C2-C3-C4 1°; C2-C3-C4-C5 179°; C3-C4-C5-C6 62°; C4-C5-O8-C9 -177°; C4-C5-O10-C11 -59° | 0.00
- 2: C1-C2-C3-C4 -118°; C2-C3-C4-C5 -179°; C3-C4-C5-C6 -176°; C4-C5-O8-C9 -62°; C4-C5-O10-C11 -180° | 0.55
- 3: C1-C2-C3-C4 118°; C2-C3-C4-C5 178°; C3-C4-C5-C6 -176°; C4-C5-O8-C9 -62°; C4-C5-O10-C11 180° | 0.73
- 4: C1-C2-C3-C4 111°; C2-C3-C4-C5 71°; C3-C4-C5-C6 55°; C4-C5-O8-C9 -176°; C4-C5-O10-C11 -61° | 0.75
- 5: C1-C2-C3-C4 1°; C2-C3-C4-C5 -178°; C3-C4-C5-C6 63°; C4-C5-O8-C9 -179°; C4-C5-O10-C11 -63° | 0.92

C=CCCC(C=O)(OC)OC:

- 1: C1-C2-C3-C4 120°; C2-C3-C4-C5 180°; C3-C4-C5-C6 -62°; C4-C5-C6-O7 -64°; C4-C5-O8-C9 59° | 0.00
- 2: C1-C2-C3-C4 0°; C2-C3-C4-C5 179°; C3-C4-C5-C6 64°; C4-C5-C6-O7 -94°; C4-C5-O8-C9 178° | 0.55
- 3: C1-C2-C3-C4 -112°; C2-C3-C4-C5 -70°; C3-C4-C5-C6 -56°; C4-C5-C6-O7 -68°; C4-C5-O8-C9 62° | 1.14
- 4: C1-C2-C3-C4 122°; C2-C3-C4-C5 -82°; C3-C4-C5-C6 -59°; C4-C5-C6-O7 -63°; C4-C5-O8-C9 63° | 1.82
- 5: C1-C2-C3-C4 -105°; C2-C3-C4-C5 -63°; C3-C4-C5-C6 75°; C4-C5-C6-O7 -130°; C4-C5-O8-C9 -179° | 1.98

C=CCCC(CCl)(OC)OC:

- 1: C1-C2-C3-C4 -119°; C2-C3-C4-C5 174°; C3-C4-C5-C6 59°; C4-C5-C6-Cl7 61°; C4-C5-O8-C9 -176° | 0.00
- 2: C1-C2-C3-C4 4°; C2-C3-C4-C5 176°; C3-C4-C5-C6 53°; C4-C5-C6-Cl7 51°; C4-C5-O8-C9 -178° | 1.87
- 3: C1-C2-C3-C4 -133°; C2-C3-C4-C5 59°; C3-C4-C5-C6 44°; C4-C5-C6-Cl7 54°; C4-C5-O8-C9 179° | 2.33
- 4: C1-C2-C3-C4 131°; C2-C3-C4-C5 -77°; C3-C4-C5-C6 63°; C4-C5-C6-Cl7 56°; C4-C5-O8-C9 55° | 2.61
- 5: C1-C2-C3-C4 -3°; C2-C3-C4-C5 -173°; C3-C4-C5-C6 -63°; C4-C5-C6-Cl7 80°; C4-C5-O8-C9 -56° | 2.74

C=CCCC(CN)(OC)OC:

- 1: C1-C2-C3-C4 123°; C2-C3-C4-C5 -93°; C3-C4-C5-C6 61°; C4-C5-C6-N7 60°; C5-C6-N7-H21 -77° | 0.00
- 2: C1-C2-C3-C4 4°; C2-C3-C4-C5 175°; C3-C4-C5-C6 54°; C4-C5-C6-N7 52°; C5-C6-N7-H21 -180° | 0.26
- 3: C1-C2-C3-C4 -119°; C2-C3-C4-C5 -173°; C3-C4-C5-C6 -61°; C4-C5-C6-N7 -63°; C5-C6-N7-H21 -175° | 0.91
- 4: C1-C2-C3-C4 -105°; C2-C3-C4-C5 -85°; C3-C4-C5-C6 57°; C4-C5-C6-N7 57°; C5-C6-N7-H21 56° | 1.61
- 5: C1-C2-C3-C4 -117°; C2-C3-C4-C5 -70°; C3-C4-C5-C6 -50°; C4-C5-C6-N7 -56°; C5-C6-N7-H21 64° | 1.74